**Computed vibrations of CS[C@H]1[C@H]2[C@H](CCC[C@H]2NO)CC[C@H]1P(C)C, C13H26NOPS (isolated molecules, harmonic)**

Harmonic vibrations (cm^-1): 53, 56, 72, 92, 98, 141, 149, 174, 174, 178, 195, 218, 229, 249, 260, 279, 285, 288, 307, 319, 338, 355, 384, 394, 449, 484, 490, 522, 565, 600, 619, 687, 701, 718, 740, 791, 816, 831, 835, 869, 882, 890, 909, 913, 916, 943, 956, 967, 972, 983, 991, 996, 1020, 1054, 1058, 1068, 1099, 1108, 1127, 1144, 1151, 1180, 1214, 1221, 1228, 1251, 1266, 1282, 1296, 1307, 1309, 1326, 1329, 1332, 1339, 1341, 1354, 1364, 1374, 1381, 1382, 1392, 1403, 1411, 1427, 1465, 1470, 1474, 1478, 1487, 1492, 1494, 1496, 1497, 1510, 1512, 1519, 3003, 3009, 3014, 3017, 3020, 3021, 3022, 3025, 3028, 3029, 3037, 3038, 3062, 3068, 3070, 3081, 3088, 3094, 3102, 3105, 3123, 3127, 3140, 3144, 3468, 3839
Zero-point energy: 1002.0 kJ/mol
Entropy at 298.15 K (vibrations below 60 cm^-1 counted as 60): 580.9 J/(mol K)
Rotational constants (GHz): 0.510, 0.331, 0.262